# Ladder of single atoms of C, C17, computed

Start (Å):
C (0.00, 0.06, -0.02); C (-0.02, 1.31, 0.04); C (0.03, 2.72, -0.04); C (0.02, 4.29, 0.04); C (-0.03, 5.66, -0.14); C (0.06, 7.03, -0.02); C (0.05, 8.35, 0.03); C (2.90, -0.03, -0.10); C (2.94, 1.46, 0.01); C (2.87, 2.71, -0.15); C (2.88, 4.04, -0.02); C (2.93, 5.58, -0.09); C (2.80, 6.95, -0.05); C (2.95, 8.34, -0.03); C (1.46, 1.51, 0.05); C (1.51, 4.32, -0.01); C (1.43, 7.07, 0.07)

Relaxed: C17
Energy released: 22.7 eV, ±2%

Relaxed positions (Å):
C 0.52 0.76 -0.11
C -0.29 1.83 -0.05
C -0.57 3.04 -0.01
C 0.04 4.31 0.01
C -0.55 5.59 0.07
C -0.62 6.82 0.12
C 0.18 7.91 0.14
C 4.39 1.51 -0.19
C 2.99 1.15 -0.16
C 3.37 2.46 -0.14
C 2.71 3.72 -0.08
C 2.64 5.09 -0.04
C 2.44 7.52 0.06
C 3.01 6.42 0.00
C 1.75 0.59 -0.15
C 1.43 4.32 -0.03
C 1.35 8.33 0.12

---

# Star of single atoms of Li, Li20

Start (Å):
Li (-0.54, 4.12, 0.01); Li (-1.07, 2.45, -0.04); Li (-1.50, 0.98, 0.04); Li (-2.03, -0.60, 0.09); Li (-2.47, -2.01, 0.06); Li (-2.93, -3.56, 0.03); Li (-1.56, -3.24, -0.01); Li (-0.17, -2.16, -0.10); Li (1.15, -1.31, -0.00); Li (2.39, -0.43, 0.01); Li (3.72, 0.52, 0.10); Li (5.10, 1.47, -0.00); Li (2.42, 1.68, 0.00); Li (0.79, 1.67, -0.01); Li (-2.49, 1.74, 0.01); Li (-3.96, 1.70, -0.02); Li (-3.76, 0.56, 0.07); Li (1.41, -3.33, 0.00); Li (2.84, -4.12, 0.08); Li (2.46, -2.03, -0.02)

Relaxed: Li20
Energy released: 1159 kcal/mol, ±2%

Relaxed positions (Å):
Li (-1.64, 3.82, 1.35); Li (-0.36, 2.55, -1.52); Li (-1.26, -0.33, -2.37); Li (-1.47, -1.08, 0.20); Li (-0.86, -3.26, -1.45); Li (-2.47, 0.14, 2.60); Li (-1.84, -3.16, 1.74); Li (1.50, -1.89, -2.77); Li (0.31, -0.96, 2.33); Li (0.98, -0.26, -0.66); Li (2.65, 0.43, 1.28); Li (2.56, 1.25, -1.98); Li (1.51, 3.17, 0.66); Li (0.25, 2.01, 3.37); Li (-0.48, 1.42, 0.93); Li (-3.00, 1.30, -0.31); Li (-3.75, -1.82, -0.84); Li (1.29, -2.87, 0.34); Li (2.25, -4.68, -1.81); Li (3.62, -1.69, -0.81)

Heated to 2200 K, 1.5 ps at each temperature: Li10, Li3 and 7 Li

---

# Table of single atoms of Be and O, Be11O11

Start (Å):
O -3.47 -2.37 -0.00
Be -1.91 -2.24 0.10
O -0.23 -2.31 0.09
Be 1.50 -2.31 -0.12
O 3.14 -2.33 0.01
Be 3.42 -1.04 -0.02
O 3.58 0.70 0.05
Be 3.48 2.24 0.05
O 1.93 2.32 -0.11
Be 0.19 2.34 -0.06
O -1.47 2.37 -0.10
Be -3.19 2.30 -0.02
O -3.55 1.02 0.03
Be -3.49 -0.73 0.10
O -3.51 -2.25 -1.69
Be -3.45 -2.36 -3.55
O -3.52 2.25 -1.78
Be -3.43 2.34 -3.42
O 3.52 -2.23 -1.73
Be 3.54 -2.28 -3.51
O 3.63 2.35 -1.76
Be 3.61 2.29 -3.50

Relaxed: Be11O11
Energy released: 39.3 eV, ±2%

Relaxed positions (Å):
O -2.38 -1.52 0.12
Be -1.42 -2.25 0.83
O -0.30 -2.88 1.47
Be 1.10 -2.65 1.43
O 2.45 -2.23 1.22
Be 3.10 -1.23 0.48
O 3.55 -0.12 -0.34
Be 2.54 0.84 -1.10
O 1.11 0.75 -1.27
Be -0.28 0.72 -1.43
O -1.72 0.60 -1.53
Be -3.00 1.19 -2.16
O -4.02 0.12 -1.43
Be -2.72 -0.45 -0.80
O -6.05 1.43 -2.72
Be -5.34 0.51 -1.89
O -3.46 2.25 -3.08
Be -4.88 2.17 -3.18
O 6.11 0.29 -1.33
Be 7.45 0.09 -1.62
O 3.74 1.84 -1.57
Be 4.72 0.61 -1.08